## Conformers, calculated (isolated molecules, atoms numbered as in the SMILES, hydrogens last, from a machine-learned potential, ±0.1 kcal/mol)

### NC(=O)c1ccc(Cl)c(C=O)c1

conformer: shape | ΔE (kcal/mol)
1: H13-N1-C2-O3 -7°; N1-C2-C4-C5 -166°; C7-C9-C10-O11 178° | 0.00
2: H13-N1-C2-O3 9°; N1-C2-C4-C5 -23°; C7-C9-C10-O11 177° | 1.52

### NC(=O)c1ccc(F)cc1C#Cc1cccc(NO)c1

1: H21-N1-C2-O3 -1°; N1-C2-C4-C5 166°; C16-C17-N18-O19 -158°; C17-N18-O19-H30 -123° | 0.00
2: H21-N1-C2-O3 -179°; N1-C2-C4-C5 172°; C16-C17-N18-O19 -160°; C17-N18-O19-H30 -122° | 0.25
3: H21-N1-C2-O3 1°; N1-C2-C4-C5 165°; C16-C17-N18-O19 27°; C17-N18-O19-H30 -123° | 0.29
4: H21-N1-C2-O3 177°; N1-C2-C4-C5 -168°; C16-C17-N18-O19 -26°; C17-N18-O19-H30 124° | 0.33
5: H21-N1-C2-O3 -2°; N1-C2-C4-C5 167°; C16-C17-N18-O19 -25°; C17-N18-O19-H30 122° | 0.37